Bonds broken and formed, computed (gas phase, 298.15 K, bond dissociation enthalpies in kJ/mol, from a machine-learned potential, ±2 kJ/mol):

COCOC(=O)CS(C)(=O)=O + Cl -> COC(Cl)OC(=O)CS(C)(=O)=O + [H][H]
Broken: C-H in COCOC(=O)CS(C)(=O)=O 415.8, Cl-H in Cl 431.1
Formed: C-Cl in COC(Cl)OC(=O)CS(C)(=O)=O 349.3, H-H in [H][H] 435.4
ΔH = 846.9 - 784.7 = 62.2 kJ/mol

COCOC(=O)CSC + F -> CSCC(=O)OCF + CO
Broken: C-O in COCOC(=O)CSC 375.0, F-H in F 570.3
Formed: C-F in CSCC(=O)OCF 480.6, O-H in CO 438.1
ΔH = 945.3 - 918.7 = 26.6 kJ/mol